**Conformers, calculated (gas phase, atoms numbered as in the SMILES, hydrogens last, ±0.4 kJ/mol)**

N/C=C/C1CC1

conformer  shape                                energy above the lowest (kJ/mol)
1          H7-N1-C2-C3 -17°; C2-C3-C4-C5 -103°  0.0
2          H7-N1-C2-C3 145°; C2-C3-C4-C5 -33°   7.5

O=C[C@@H]1CCC[C@@H](CNc2ccc(NC(=O)c3nnsn3)cc2)C1

conformer  shape                                                                                                                                                                     energy above the lowest (kJ/mol)
1          O1-C2-C3-C4 -9°; C6-C7-C8-N9 -171°; C7-C8-N9-C10 -173°; C8-N9-C10-C11 165°; C12-C13-N14-C15 -179°; C2 on C3 axial; C8 on C7 equatorial; hydrogen bond N14-H···N18 2.18 Å  0.0
2          O1-C2-C3-C4 133°; C6-C7-C8-N9 60°; C7-C8-N9-C10 80°; C8-N9-C10-C11 -153°; C12-C13-N14-C15 6°; C2 on C3 axial; C8 on C7 equatorial; hydrogen bond N14-H···N18 2.18 Å       1.4
3          O1-C2-C3-C4 132°; C6-C7-C8-N9 -64°; C7-C8-N9-C10 -173°; C8-N9-C10-C11 -19°; C12-C13-N14-C15 175°; C2 on C3 axial; C8 on C7 equatorial                                     1.8
4          O1-C2-C3-C4 124°; C6-C7-C8-N9 -170°; C7-C8-N9-C10 -174°; C8-N9-C10-C11 -17°; C12-C13-N14-C15 180°; C2 on C3 equatorial; C8 on C7 axial; hydrogen bond N14-H···N18 2.18 Å  3.7
5          O1-C2-C3-C4 2°; C6-C7-C8-N9 -64°; C7-C8-N9-C10 -87°; C8-N9-C10-C11 13°; C12-C13-N14-C15 178°; C2 on C3 equatorial; C8 on C7 axial; hydrogen bond N14-H···N18 2.19 Å       4.3